Conformers of C[C@H]1CC[C@@H]2CC[C@H]3[C@H](B(O)O)CC[C@H](S[C@@H]4CCCSC4)[C@@]23C1 (calculated, isolated molecules, atoms numbered as in the SMILES, hydrogens last, from a machine-learned potential, ±0.004 eV):

conformer,shape,relative energy (eV)
1,C8-C9-B10-O11 -21°; C9-B10-O11-H40 -177°; C9-B10-O12-H41 -2°; C14-C15-S16-C17 70°; C15-S16-C17-C18 36°,0.000
2,C8-C9-B10-O11 111°; C9-B10-O11-H40 1°; C9-B10-O12-H41 178°; C14-C15-S16-C17 78°; C15-S16-C17-C18 -160°,0.087
3,C8-C9-B10-O11 162°; C9-B10-O11-H40 176°; C9-B10-O12-H41 -177°; C14-C15-S16-C17 68°; C15-S16-C17-C18 36°,0.105
4,C8-C9-B10-O11 -30°; C9-B10-O11-H40 5°; C9-B10-O12-H41 176°; C14-C15-S16-C17 79°; C15-S16-C17-C18 -172°,0.147
5,C8-C9-B10-O11 160°; C9-B10-O11-H40 -3°; C9-B10-O12-H41 2°; C14-C15-S16-C17 54°; C15-S16-C17-C18 178°,0.235